Calculated electron affinities of radicals (gas phase, 298.15 K, ±1.9 kJ/mol)

radical: anion; electron affinity (kJ/mol)
- CC(=O)ONCC[NH]: CC(=O)ONCC[NH-]; 125.0
- CC(=O)O[N]CCN: CC(=O)O[N-]CCN; 142.7
- CSC(=O)[CH]O: CSC(=O)[CH-]O; 157.2
- CC=C=C[CH]C(C)=O: CC=C=C[CH-]C(C)=O; 174.5
- [CH2]C(=O)CC=C=CC: [CH2-]C(=O)CC=C=CC; 193.6
- [CH2]C(=O)N(C)CB(O)O: [CH2-]C(=O)N(C)CB(O)O; 208.6
- [CH2]C(=O)ONCCN: [CH2-]C(=O)ONCCN; 212.3
- [O]CC1C2C(Cl)C12: [O-]CC1C2C(Cl)C12; 221.8
- [O]CCPCCF: [O-]CCPCCF; 224.2
- OC([SiH3])[S]: OC([SiH3])[S-]; 243.1
- C=C[C]1CC(=O)OC1=O: C=C[C-]1CC(=O)OC1=O; 243.3
- CSC(=O)C[O]: CSC(=O)C[O-]; 250.8
- C=CC1[CH]C(=O)OC1=O: C=CC1[CH-]C(=O)OC1=O; 258.8
- CC#CCC([NH])=S: CC#CCC([NH-])=S; 273.5
- OCCC1=NC=C[N]1: OCCc1ncc[n-]1; 275.4
- CC(=O)N(C)CB([O])O: CC(=O)N(C)CB([O-])O; 319.0